Bond strengths of O=Cc1ccc2cccc(S)c2c1, calculated (isolated molecules, 298.15 K, ±2 kJ/mol)

| bond | radicals formed | bond dissociation enthalpy (kJ/mol) |
| --- | --- | --- |
| C-H | O=Cc1[c]cc2cccc(S)c2c1 + [H] (hydrogen atom) | 480.8 |
| C-H | O=Cc1ccc2[c]ccc(S)c2c1 + [H] (hydrogen atom) | 476.7 |
| C-H | O=Cc1c[c]c2cccc(S)c2c1 + [H] (hydrogen atom) | 473.5 |
| C-H | O=Cc1[c]c2c(S)cccc2cc1 + [H] (hydrogen atom) | 473.2 |
| C-H | O=Cc1ccc2cc[c]c(S)c2c1 + [H] (hydrogen atom) | 472.4 |
| C-H | O=Cc1ccc2c[c]cc(S)c2c1 + [H] (hydrogen atom) | 472.1 |
| C-C | [CH]=O (formyl radical) + Sc1cccc2cc[c]cc12 | 417.8 |
| C-H | O=[C]c1ccc2cccc(S)c2c1 + [H] (hydrogen atom) | 381.8 |
| C-S | O=Cc1ccc2ccc[c]c2c1 + [SH] (sulfanyl radical) | 368.4 |
| S-H | O=Cc1ccc2cccc([S])c2c1 + [H] (hydrogen atom) | 330.5 |